Calculated reaction enthalpies from bond strengths (gas phase, 298.15 K, bond dissociation enthalpies in kJ/mol, ±2 kJ/mol)

CN(C)C1CC(N)CO1 + Cl (hydrogen chloride) → NC1COC(Cl)C1 + CNC (dimethylamine); broken C-N in CN(C)C1CC(N)CO1 331.2, Cl-H in Cl (hydrogen chloride) 431.1; formed C-Cl in NC1COC(Cl)C1 349.0, N-H in CNC (dimethylamine) 392.6; ΔH 762.3 - 741.6 = 20.7 kJ/mol